Geometry and vibrations of O=C(O)/C=C\C(=O)CCCO, C7H10O4 (computed, gas phase, Å, at the energy minimum)

21
O=C(O)/C=C\C(=O)CCCO C7H10O4
C -0.266 -2.479 0.940
H 0.454 0.706 2.104
H -1.521 1.085 -1.734
O -0.326 3.149 -3.589
H -0.623 -2.255 -0.067
H 1.235 -3.569 0.325
H -1.467 -0.993 1.888
H 1.636 1.816 0.091
O -1.210 0.247 -0.376
H -0.081 -1.530 2.836
C 0.736 1.626 -0.482
C -0.413 -1.264 1.832
H -0.863 -3.300 1.341
H 1.351 3.078 -1.826
H 1.439 -0.378 1.158
C -0.488 2.402 -2.656
O -1.562 1.634 -2.550
C 0.574 2.361 -1.595
C -0.129 0.569 0.097
C 0.405 -0.081 1.344
O 1.116 -2.826 0.918

Vibrational wavenumbers, cm⁻¹: 20, 50, 55, 92, 130, 193, 254, 268, 274, 284, 332, 385, 474, 524, 590, 617, 664, 732, 814, 842, 865, 895, 901, 945, 959, 1031, 1066, 1077, 1099, 1138, 1190, 1232, 1245, 1273, 1326, 1335, 1388, 1408, 1439, 1448, 1458, 1475, 1477, 1537, 1658, 1728, 1796, 3028, 3031, 3060, 3075, 3082, 3115, 3164, 3194, 3336, 3863
Zero-point energy: 105.7 kcal/mol
Entropy at 298.15 K (vibrations below 60 cm^-1 counted as 60): 448.5 J/(mol K)
Rotational constants (GHz): 2.651, 0.459, 0.442